# Calculated enthalpies of homolysis of COP(OC)OCc1ccncc1 (isolated molecules, 298.15 K, machine-learned potential, ±0.02 eV)

bond,radicals formed,enthalpy of homolysis (eV)
C-O,COP([O])OC + [CH2]c1ccncc1,2.037
C-O,[CH3] + COP([O])OCc1ccncc1,2.547
C-H,COP(OC)O[CH]c1ccncc1 + [H],3.646
O-P,C[O] + CO[P]OCc1ccncc1,4.134
O-P,CO[P]OC + [O]Cc1ccncc1,4.163
C-H,[CH2]OP(OC)OCc1ccncc1 + [H],4.267
C-C,[CH2]OP(OC)OC + [c]1ccncc1,4.363
C-H,COP(OC)OCc1c[c]ncc1 + [H],4.659
C-H,COP(OC)OCc1[c]cncc1 + [H],4.926